Heats of reaction, computed (gas phase, 298.15 K, ±0.03 eV):

reaction: type | reaction enthalpy (eV) | Gibbs energy of reaction (eV)
NC(=O)C(N)C(=O)OCBr + C → CC(N)C(N)=O + O=COCBr: exchange of groups with methane | 0.406 | 0.288
NC(=O)C(N)C(=O)OCBr + O → NC(=O)C(N)C(=O)O + OCBr: hydrolysis of the C(=O)-O bond | -0.143 | -0.173
NC(=O)C(N)C(=O)OCBr + C → CC(N)C(=O)OCBr + NC=O: exchange of groups with methane | 0.329 | 0.205
NC(=O)C(N)C(=O)OCBr + ClCl → NC(=O)C(N)(Cl)C(=O)OCBr + Cl: chlorination of a saturated carbon | -1.058 | -1.020
NC(=O)C(N)C(=O)OCBr + N → NCOC(=O)C(N)C(N)=O + Br: exchange of bromine for amino | -0.129 | -0.116
NC(=O)C(N)C(=O)OCBr + ClCl → NC(=O)C(N)C(=O)OC(Cl)Br + Cl: chlorination of a saturated carbon | -1.040 | -1.007
NC(=O)C(N)C(=O)OCBr + Cl → NC(=O)C(N)C(=O)OCCl + Br: exchange of bromine for chlorine | 0.064 | 0.057
NC(=O)C(N)C(=O)OCBr + O → N + NC(C(=O)O)C(=O)OCBr: hydrolysis of the C(=O)-N bond | 0.167 | 0.180
CCCNC(=O)CCCO → CCCNC(=O)CCC=O + [H][H]: loss of hydrogen from the alcohol | 0.766 | 0.349
CCCNC(=O)CCCO → C=CCC(=O)NCCC + O: loss of water | 0.468 | -0.072
CCCNC(=O)CCCO + C → CCCNC(=O)CCC + CO: exchange of groups with methane | 0.340 | 0.209
CCCNC(=O)CCCO + C → CCCCO + CCCNC=O: exchange of groups with methane | 0.499 | 0.333
CCCNC(=O)CCCO + ClCl → CCCNC(=O)C(Cl)CCO + Cl: chlorination of a saturated carbon | -1.217 | -1.205
CCCNC(=O)CCCO + ClCl → CCC(Cl)NC(=O)CCCO + Cl: chlorination of a saturated carbon | -1.347 | -1.327
CCCNC(=O)CCCO + O → CCCN + O=C(O)CCCO: hydrolysis of the C(=O)-N bond | 0.334 | 0.248